# Electron affinities of radicals (computed, isolated molecules, 298.15 K, ±0.5 kcal/mol)

radical	anion	electron affinity (kcal/mol)
[O]CC1COOC1	[O-]CC1COOC1	52.4
COc1ccc(CC=N[O])cc1	COc1ccc(CC=N[O-])cc1	39.7